## Enthalpies of isomers, computed (gas phase, 298.15 K)

### C20H30ClNOSi (±0.015 eV)

isomer,ΔH relative to the lowest isomer listed (eV)
C[Si](C)(C)[C@@]1(Cl)CC[C@@H]2CCC[C@H](/N=C(\O)c3ccccc3)[C@H]2C1,0.000
C[Si](C)(C)[C@@]1(Cl)CC[C@H]2CCC[C@@H](/N=C(/O)c3ccccc3)[C@H]2C1,0.145
C[Si](C)(C)[C@@]1(Cl)CC[C@@H]2CCC[C@@H](/N=C(/O)c3ccccc3)[C@@H]2C1,0.149
C[Si](C)(C)[C@@]1(Cl)CC[C@H]2CCC[C@@H](/N=C(/O)c3ccccc3)[C@@H]2C1,0.257

### C11H10O3S2 (±0.03 eV)

isomer,ΔH relative to the lowest isomer listed (eV)
CC(=O)c1cc(S(C)(=O)=O)cc2ccsc12,0.000
CS(=O)(=O)c1ccc(Oc2ccccc2)s1,1.207

### C10H8O4 (±0.03 eV)

isomer,ΔH relative to the lowest isomer listed (eV)
O=C(O)c1ccc2cc(CO)oc2c1,0.000
COC(=O)c1cc2ccc(O)cc2o1,0.430
COc1ccc2cc(C(=O)O)oc2c1,0.437

### C4H8N2O2S (±0.008 eV)

isomer,ΔH relative to the lowest isomer listed (eV)
C[S@@](=O)[C@](N)(O)CC#N,0.000
C[S@@](=O)[C@@](N)(O)CC#N,0.062